Effects of one substituent (computed, gas phase, 298.15 K, ±0.6 kcal/mol):

**Bond dissociation enthalpy**

substituent	molecule	product	bond dissociation enthalpy (kcal/mol)
bromo	bromocyclohexane (BrC1CCCCC1)	BrC1[CH]CCCC1 + [H]	96.2
phenyl	phenylcyclohexane (c1ccc(C2CCCCC2)cc1)	[CH]1CCCCC1c1ccccc1 + [H]	98.9
H	cyclohexane (C1CCCCC1)	[CH]1CCCCC1 + [H]	99.0
ethyl	ethylcyclohexane (CCC1CCCCC1)	CCC1[CH]CCCC1 + [H]	99.0
benzyl	benzylcyclohexane (c1ccc(CC2CCCCC2)cc1)	[CH]1CCCCC1Cc1ccccc1 + [H]	99.3
vinyl	vinylcyclohexane (C=CC1CCCCC1)	C=CC1[CH]CCCC1 + [H]	99.4
methoxy	methoxycyclohexane (COC1CCCCC1)	COC1[CH]CCCC1 + [H]	99.6
methoxycarbonyl	methoxycarbonylcyclohexane (COC(=O)C1CCCCC1)	COC(=O)C1[CH]CCCC1 + [H]	99.7
nitro	nitrocyclohexane (O=[N+]([O-])C1CCCCC1)	O=[N+]([O-])C1[CH]CCCC1 + [H]	99.7
carboxy	carboxycyclohexane (O=C(O)C1CCCCC1)	O=C(O)C1[CH]CCCC1 + [H]	99.8
fluoro	fluorocyclohexane (FC1CCCCC1)	FC1[CH]CCCC1 + [H]	100.2
cyano	cyanocyclohexane (N#CC1CCCCC1)	N#CC1[CH]CCCC1 + [H]	100.4

**Hydrolysis of the C(=O)-O bond with O**

substituent	molecule	product	reaction enthalpy (kcal/mol)
acetyl	CC(=O)CNC(=O)OCC(C)=O	CC(=O)CNC(=O)O + CC(=O)CO	0.3
H	CNC(=O)OCC(C)=O	CC(=O)CO + CNC(=O)O	0.4
ethynyl	C#CCNC(=O)OCC(C)=O	C#CCNC(=O)O + CC(=O)CO	0.4
mercapto	CC(=O)COC(=O)NCS	CC(=O)CO + O=C(O)NCS	0.5
cyclopropyl	CC(=O)COC(=O)NCC1CC1	CC(=O)CO + O=C(O)NCC1CC1	0.6
cyano	CC(=O)COC(=O)NCC#N	CC(=O)CO + N#CCNC(=O)O	0.6
isopropyl	CC(=O)COC(=O)NCC(C)C	CC(=O)CO + CC(C)CNC(=O)O	0.8
phenyl	CC(=O)COC(=O)NCc1ccccc1	CC(=O)CO + O=C(O)NCc1ccccc1	0.8
nitro	CC(=O)COC(=O)NC[N+](=O)[O-]	CC(=O)CO + O=C(O)NC[N+](=O)[O-]	0.8
ethyl	CCCNC(=O)OCC(C)=O	CC(=O)CO + CCCNC(=O)O	0.9
methoxy	COCNC(=O)OCC(C)=O	CC(=O)CO + COCNC(=O)O	1.2
benzyl	CC(=O)COC(=O)NCCc1ccccc1	CC(=O)CO + O=C(O)NCCc1ccccc1	2.0

**Proton affinity**

substituent	molecule	product	proton affinity (kcal/mol)
cyano	CSc1ccnc(C#N)n1	CSc1cc[nH+]c(C#N)n1	209.2
nitro	CSc1ccnc([N+](=O)[O-])n1	CSc1cc[nH+]c([N+](=O)[O-])n1	210.6
fluoro	CSc1ccnc(F)n1	CSc1cc[nH+]c(F)n1	213.6
methylsulfonyl	CSc1ccnc(S(C)(=O)=O)n1	CSc1cc[nH+]c(S(C)(=O)=O)n1	217.2
carboxy	CSc1ccnc(C(=O)O)n1	CSc1cc[nH+]c(C(=O)O)n1	219.8
acetoxy	CSc1ccnc(OC(C)=O)n1	CSc1cc[nH+]c(OC(C)=O)n1	225.6
methyl	CSc1ccnc(C)n1	CSc1cc[nH+]c(C)n1	225.7
methoxycarbonyl	COC(=O)c1nccc(SC)n1	COC(=O)c1nc(SC)cc[nH+]1	226.0
methoxy	COc1nccc(SC)n1	COc1nc(SC)cc[nH+]1	226.9
cyclopropyl	CSc1ccnc(C2CC2)n1	CSc1cc[nH+]c(C2CC2)n1	228.5
acetamido	CSc1ccnc(NC(C)=O)n1	CSc1cc[nH+]c(NC(C)=O)n1	232.8
aminomethyl	CSc1ccnc(CN)n1	CSc1cc[nH+]c(CN)n1	233.1